## Bond lengths and angles of CS[C@H]1COC(=O)[C@H]1Oc1ccccc1, computed (gas phase, atoms numbered as in the SMILES, hydrogens last)

{"bond": "C1-S2", "length_angstrom": 1.803}
{"bond": "S2-C3", "length_angstrom": 1.802}
{"bond": "C3-C4", "length_angstrom": 1.531}
{"bond": "C4-O5", "length_angstrom": 1.438}
{"bond": "O5-C6", "length_angstrom": 1.352}
{"bond": "C6=O7", "length_angstrom": 1.191}
{"bond": "C6-C8", "length_angstrom": 1.526}
{"bond": "C8-O9", "length_angstrom": 1.393}
{"bond": "O9-C10", "length_angstrom": 1.369}
{"bond": "C10:C11", "length_angstrom": 1.394}
{"bond": "C11:C12", "length_angstrom": 1.384}
{"bond": "C12:C13", "length_angstrom": 1.394}
{"bond": "C13:C14", "length_angstrom": 1.386}
{"bond": "C14:C15", "length_angstrom": 1.395}
{"bond": "C8-C3", "length_angstrom": 1.536}
{"bond": "C15:C10", "length_angstrom": 1.390}
{"bond": "C1-H16", "length_angstrom": 1.088}
{"bond": "C1-H17", "length_angstrom": 1.087}
{"bond": "C1-H18", "length_angstrom": 1.087}
{"bond": "C3-H19", "length_angstrom": 1.088}
{"bond": "C4-H20", "length_angstrom": 1.091}
{"bond": "C4-H21", "length_angstrom": 1.086}
{"bond": "C8-H22", "length_angstrom": 1.097}
{"bond": "C11-H23", "length_angstrom": 1.080}
{"bond": "C12-H24", "length_angstrom": 1.081}
{"bond": "C13-H25", "length_angstrom": 1.080}
{"bond": "C14-H26", "length_angstrom": 1.081}
{"bond": "C15-H27", "length_angstrom": 1.079}

{"angle": "C1-S2-C3", "value_degrees": 102.0}
{"angle": "S2-C3-C4", "value_degrees": 115.0}
{"angle": "S2-C3-C8", "value_degrees": 114.9}
{"angle": "C4-C3-C8", "value_degrees": 100.6}
{"angle": "C3-C4-O5", "value_degrees": 106.5}
{"angle": "C4-O5-C6", "value_degrees": 110.9}
{"angle": "O5-C6-O7", "value_degrees": 123.4}
{"angle": "O5-C6-C8", "value_degrees": 108.8}
{"angle": "O7-C6-C8", "value_degrees": 127.9}
{"angle": "C6-C8-O9", "value_degrees": 108.6}
{"angle": "C6-C8-C3", "value_degrees": 103.1}
{"angle": "O9-C8-C3", "value_degrees": 117.6}
{"angle": "C8-O9-C10", "value_degrees": 118.0}
{"angle": "O9-C10-C11", "value_degrees": 115.0}